## Computed bond lengths and angles (gas phase, atoms numbered as in the SMILES, hydrogens last)

### NC(=O)CNC(=O)NCC(F)(F)F

| bond | length (Å) |
| --- | --- |
| N1-C2 | 1.352 |
| C2=O3 | 1.217 |
| C2-C4 | 1.526 |
| C4-N5 | 1.451 |
| N5-C6 | 1.363 |
| C6=O7 | 1.223 |
| C6-N8 | 1.377 |
| N8-C9 | 1.436 |
| C9-C10 | 1.512 |
| C10-F11 | 1.344 |
| C10-F12 | 1.334 |
| C10-F13 | 1.331 |
| N1-H14 | 1.008 |
| N1-H15 | 1.004 |
| C4-H16 | 1.088 |
| C4-H17 | 1.085 |
| N5-H18 | 1.005 |
| N8-H19 | 1.005 |
| C9-H20 | 1.088 |
| C9-H21 | 1.086 |

| angle | value (degrees) |
| --- | --- |
| N1-C2-O3 | 124.1 |
| N1-C2-C4 | 114.3 |
| O3-C2-C4 | 121.6 |
| C2-C4-N5 | 112.9 |
| C4-N5-C6 | 120.2 |
| N5-C6-O7 | 123.0 |
| N5-C6-N8 | 114.5 |
| O7-C6-N8 | 122.5 |
| C6-N8-C9 | 119.4 |
| N8-C9-C10 | 112.0 |
| C9-C10-F11 | 110.8 |
| C9-C10-F12 | 110.7 |
| C9-C10-F13 | 112.4 |
| F11-C10-F12 | 107.5 |

### NC(=O)CNC(=O)NCC1CC1

| bond | length (Å) |
| --- | --- |
| N1-C2 | 1.352 |
| C2=O3 | 1.218 |
| C2-C4 | 1.527 |
| C4-N5 | 1.451 |
| N5-C6 | 1.371 |
| C6=O7 | 1.226 |
| C6-N8 | 1.370 |
| N8-C9 | 1.454 |
| C9-C10 | 1.503 |
| C10-C11 | 1.503 |
| C11-C12 | 1.505 |
| C12-C10 | 1.499 |
| N1-H13 | 1.009 |
| N1-H14 | 1.004 |
| C4-H15 | 1.085 |
| C4-H16 | 1.088 |
| N5-H17 | 1.005 |
| N8-H18 | 1.006 |
| C9-H19 | 1.091 |
| C9-H20 | 1.087 |
| C10-H21 | 1.081 |
| C11-H22 | 1.079 |
| C11-H23 | 1.081 |
| C12-H24 | 1.078 |
| C12-H25 | 1.080 |

| angle | value (degrees) |
| --- | --- |
| N1-C2-O3 | 124.1 |
| N1-C2-C4 | 114.3 |
| O3-C2-C4 | 121.7 |
| C2-C4-N5 | 113.2 |
| C4-N5-C6 | 120.1 |
| N5-C6-O7 | 122.5 |
| N5-C6-N8 | 114.6 |
| O7-C6-N8 | 123.0 |
| C6-N8-C9 | 119.0 |
| N8-C9-C10 | 113.2 |
| C9-C10-C11 | 118.6 |
| C9-C10-C12 | 118.9 |
| C11-C10-C12 | 60.2 |
| C10-C11-C12 | 59.8 |

### NC(=O)CNC(=O)NCCl

| bond | length (Å) |
| --- | --- |
| N1-C2 | 1.351 |
| C2=O3 | 1.217 |
| C2-C4 | 1.527 |
| C4-N5 | 1.450 |
| N5-C6 | 1.358 |
| C6=O7 | 1.221 |
| C6-N8 | 1.384 |
| N8-C9 | 1.415 |
| C9-Cl10 | 1.811 |
| N1-H11 | 1.008 |
| N1-H12 | 1.003 |
| C4-H13 | 1.088 |
| C4-H14 | 1.085 |
| N5-H15 | 1.003 |
| N8-H16 | 1.005 |
| C9-H17 | 1.082 |
| C9-H18 | 1.082 |

| angle | value (degrees) |
| --- | --- |
| N1-C2-O3 | 124.2 |
| N1-C2-C4 | 114.3 |
| O3-C2-C4 | 121.5 |
| C2-C4-N5 | 112.9 |
| C4-N5-C6 | 120.7 |
| N5-C6-O7 | 123.0 |
| N5-C6-N8 | 115.1 |
| O7-C6-N8 | 121.9 |
| C6-N8-C9 | 118.6 |
| N8-C9-Cl10 | 113.0 |

### NC(=O)CNC(=O)NC[N+](=O)[O-]

| bond | length (Å) |
| --- | --- |
| N1-C2 | 1.351 |
| C2=O3 | 1.217 |
| C2-C4 | 1.518 |
| C4-N5 | 1.435 |
| N5-C6 | 1.354 |
| C6=O7 | 1.216 |
| C6-N8 | 1.396 |
| N8-C9 | 1.407 |
| C9-N10 | 1.528 |
| N10=O11 | 1.217 |
| N10-O12 | 1.217 |
| N1-H13 | 1.003 |
| N1-H14 | 1.001 |
| C4-H15 | 1.093 |
| C4-H16 | 1.091 |
| N5-H17 | 1.009 |
| N8-H18 | 1.006 |
| C9-H19 | 1.083 |
| C9-H20 | 1.085 |

| angle | value (degrees) |
| --- | --- |
| N1-C2-O3 | 123.2 |
| N1-C2-C4 | 114.9 |
| O3-C2-C4 | 121.9 |
| C2-C4-N5 | 108.0 |
| C4-N5-C6 | 119.5 |
| N5-C6-O7 | 123.8 |
| N5-C6-N8 | 114.3 |
| O7-C6-N8 | 122.0 |
| C6-N8-C9 | 116.4 |
| N8-C9-N10 | 113.2 |
| C9-N10-O11 | 118.3 |
| C9-N10-O12 | 115.4 |
| O11-N10-O12 | 126.3 |

### NCCNC(=O)NCC(N)=O

| bond | length (Å) |
| --- | --- |
| N1-C2 | 1.464 |
| C2-C3 | 1.520 |
| C3-N4 | 1.456 |
| N4-C5 | 1.377 |
| C5=O6 | 1.230 |
| C5-N7 | 1.360 |
| N7-C8 | 1.449 |
| C8-C9 | 1.527 |
| C9-N10 | 1.351 |
| C9=O11 | 1.219 |
| N1-H12 | 1.010 |
| N1-H13 | 1.012 |
| C2-H14 | 1.094 |
| C2-H15 | 1.090 |
| C3-H16 | 1.091 |
| C3-H17 | 1.090 |
| N4-H18 | 1.005 |
| N7-H19 | 1.014 |
| C8-H20 | 1.089 |
| C8-H21 | 1.085 |
| N10-H22 | 1.010 |
| N10-H23 | 1.003 |

| angle | value (degrees) |
| --- | --- |
| N1-C2-C3 | 110.0 |
| C2-C3-N4 | 112.9 |
| C3-N4-C5 | 124.1 |
| N4-C5-O6 | 120.9 |
| N4-C5-N7 | 115.7 |
| O6-C5-N7 | 123.4 |
| C5-N7-C8 | 120.1 |
| N7-C8-C9 | 113.6 |
| C8-C9-N10 | 114.3 |
| C8-C9-O11 | 121.8 |
| N10-C9-O11 | 124.0 |

### NCCNC(=O)NCCO

| bond | length (Å) |
| --- | --- |
| N1-C2 | 1.468 |
| C2-C3 | 1.526 |
| C3-N4 | 1.451 |
| N4-C5 | 1.378 |
| C5=O6 | 1.225 |
| C5-N7 | 1.368 |
| N7-C8 | 1.448 |
| C8-C9 | 1.523 |
| C9-O10 | 1.411 |
| N1-H11 | 1.011 |
| N1-H12 | 1.014 |
| C2-H13 | 1.092 |
| C2-H14 | 1.094 |
| C3-H15 | 1.087 |
| C3-H16 | 1.089 |
| N4-H17 | 1.009 |
| N7-H18 | 1.005 |
| C8-H19 | 1.091 |
| C8-H20 | 1.091 |
| C9-H21 | 1.091 |
| C9-H22 | 1.094 |
| O10-H23 | 0.978 |

| angle | value (degrees) |
| --- | --- |
| N1-C2-C3 | 110.6 |
| C2-C3-N4 | 112.6 |
| C3-N4-C5 | 116.4 |
| N4-C5-O6 | 122.9 |
| N4-C5-N7 | 116.2 |
| O6-C5-N7 | 120.9 |
| C5-N7-C8 | 127.1 |
| N7-C8-C9 | 114.3 |
| C8-C9-O10 | 112.8 |